Calculated deprotonation enthalpies of CS(=O)(=O)CC(=O)Nc1cccc(S)c1 (gas phase, 298.15 K, machine-learned potential, ±0.6 kcal/mol)

ion formed                         atom  deprotonation enthalpy (kcal/mol)
CS(=O)(=O)CC(=O)Nc1cccc([S-])c1    S     333.5
CS(=O)(=O)CC(=O)[N-]c1cccc(S)c1    N     333.9
CS(=O)(=O)[CH-]C(=O)Nc1cccc(S)c1   C     334.6
[CH2-]S(=O)(=O)CC(=O)Nc1cccc(S)c1  C     351.2